**Tautomeric equilibria (computed, gas phase, 298.15 K, from a machine-learned potential, ±0.6 kcal/mol)**

tautomer A: tautomer B; ΔH (A to B) (kcal/mol); ΔG (A to B) (kcal/mol); B at equilibrium (%)
CC(=O)OC1CCCCC1: C=C(O)OC1CCCCC1; 26.4; 27.1; <1
CC(C)(C)C1CCC(C(=O)O)CC1: CC(C)(C)C1CCC(=C(O)O)CC1; 25.9; 25.4; <1
CC(C)(C)C1CCC(C(N)=O)CC1: CC(C)(C)C1CCC(C(=N)O)CC1; 11.5; 12.4; <1
CC(C)(C)C1CCC(C(N)=O)CC1: CC(C)(C)C1CCC(=C(N)O)CC1; 24.3; 25.1; <1
CCC1CCC(C(=O)O)CC1: CCC1CCC(=C(O)O)CC1; 25.9; 25.3; <1
CCC1CCC(C(C)=O)CC1: CCC1CCC(=C(C)O)CC1; 11.8; 12.0; <1
CCC1CCC(C(C)=O)CC1: C=C(O)C1CCC(CC)CC1; 11.3; 12.2; <1
CCC1CCC(OC(C)=O)CC1: C=C(O)OC1CCC(CC)CC1; 26.4; 27.2; <1
COC(=O)C1CCC(C#N)CC1: COC(O)=C1CCC(C#N)CC1; 27.3; 27.0; <1
COC(=O)C1CCC(C(N)=O)CC1: COC(O)=C1CCC(C(N)=O)CC1; 28.1; 27.6; <1
COC(=O)C1CCC(C(N)=O)CC1: COC(O)=C1CCC(C(=N)O)CC1; 39.3; 40.0; <1
COC(=O)C1CCC(C(N)=O)CC1: COC(=O)C1CCC(=C(N)O)CC1; 24.6; 25.6; <1
COC(=O)C1CCC(C(N)=O)CC1: COC(O)=C1CCC(=C(N)O)CC1; 52.3; 52.1; <1
COC(=O)C1CCC(C=O)CC1: COC(O)=C1CCC(C=O)CC1; 27.7; 27.3; <1
COC(=O)C1CCC(C=O)CC1: COC(=O)C1CCC(=CO)CC1; 8.1; 8.3; <1
COC(=O)C1CCC(C=O)CC1: COC(O)=C1CCC(=CO)CC1; 35.6; 35.3; <1
COC(=O)C1CCC(CC#N)CC1: COC(O)=C1CCC(CC#N)CC1; 27.6; 27.1; <1
COC(=O)C1CCC(OC(C)=O)CC1: C=C(O)OC1CCC(C(=O)OC)CC1; 26.4; 27.2; <1
COC(=O)C1CCC(OC(C)=O)CC1: C=C(O)OC1CCC(=C(O)OC)CC1; 54.3; 54.7; <1
COC(=O)C1CCC(OC(C)=O)CC1: COC(O)=C1CCC(OC(C)=O)CC1; 28.3; 27.9; <1
COC(=O)C1CCC(S(C)(=O)=O)CC1: COC(O)=C1CCC(S(C)(=O)=O)CC1; 29.5; 29.4; <1